Conformers, computed (isolated molecules, atoms numbered as in the SMILES, hydrogens last, ±0.004 eV)

**O=Cc1c(F)nnn1C(=O)OCNC(=O)c1oncc1/C=N\O**

| conformer | shape | relative energy (eV) |
| --- | --- | --- |
| 1 | O1-C2-C3-C4 -159°; N7-N8-C9-O10 46°; N8-C9-O11-C12 -173°; C9-O11-C12-N13 -72°; O11-C12-N13-C14 -89° | 0.000 |
| 2 | O1-C2-C3-C4 159°; N7-N8-C9-O10 -44°; N8-C9-O11-C12 175°; C9-O11-C12-N13 72°; O11-C12-N13-C14 88° | 0.001 |
| 3 | O1-C2-C3-C4 -1°; N7-N8-C9-O10 180°; N8-C9-O11-C12 -178°; C9-O11-C12-N13 171°; O11-C12-N13-C14 -84° | 0.008 |
| 4 | O1-C2-C3-C4 -156°; N7-N8-C9-O10 -137°; N8-C9-O11-C12 -177°; C9-O11-C12-N13 68°; O11-C12-N13-C14 91° | 0.021 |
| 5 | O1-C2-C3-C4 0°; N7-N8-C9-O10 179°; N8-C9-O11-C12 179°; C9-O11-C12-N13 -180°; O11-C12-N13-C14 -180° | 0.174 |

**O=C(O)CCOCOCc1ccc(Cl)cc1**

| conformer | shape | relative energy (eV) |
| --- | --- | --- |
| 1 | O1-C2-O3-H17 -1°; O1-C2-C4-C5 -26°; C2-C4-C5-O6 -69°; C4-C5-O6-C7 174°; C5-O6-C7-O8 -63° | 0.000 |
| 2 | O1-C2-O3-H17 5°; O1-C2-C4-C5 -113°; C2-C4-C5-O6 66°; C4-C5-O6-C7 -143°; C5-O6-C7-O8 70° | 0.034 |
| 3 | O1-C2-O3-H17 0°; O1-C2-C4-C5 2°; C2-C4-C5-O6 -178°; C4-C5-O6-C7 177°; C5-O6-C7-O8 67° | 0.075 |
| 4 | O1-C2-O3-H17 -1°; O1-C2-C4-C5 25°; C2-C4-C5-O6 83°; C4-C5-O6-C7 -71°; C5-O6-C7-O8 83° | 0.078 |
| 5 | O1-C2-O3-H17 -3°; O1-C2-C4-C5 37°; C2-C4-C5-O6 69°; C4-C5-O6-C7 -176°; C5-O6-C7-O8 179° | 0.114 |

**ON[C@H]1[C@H](OC(F)(F)F)CC[C@H]2CNC[C@@H]3NCSCC[C@@]213**

| conformer | shape | relative energy (eV) |
| --- | --- | --- |
| 1 | H23-O1-N2-C3 -84°; O1-N2-C3-C4 -49°; C3-C4-O5-C6 150°; C4-O5-C6-F7 64°; N2 on C3 equatorial; O5 on C4 equatorial; C13 on C12 equatorial; C21 on C22 equatorial; C16 on C22 axial; C11 on C12 axial; N17 on C16 equatorial; C21 on C22 axial; C3 on C22 equatorial; hydrogen bond O1-H···N17 1.83 Å | 0.000 |
| 2 | H23-O1-N2-C3 -113°; O1-N2-C3-C4 125°; C3-C4-O5-C6 136°; C4-O5-C6-F7 59°; N2 on C3 equatorial; O5 on C4 equatorial; C13 on C12 equatorial; C21 on C22 equatorial; C16 on C22 axial; C11 on C12 axial; N17 on C16 equatorial; C21 on C22 axial; C3 on C22 equatorial; hydrogen bond N2-H···N17 2.01 Å | 0.090 |
| 3 | H23-O1-N2-C3 -85°; O1-N2-C3-C4 -48°; C3-C4-O5-C6 -85°; C4-O5-C6-F7 -73°; N2 on C3 equatorial; O5 on C4 equatorial; C13 on C12 equatorial; C21 on C22 equatorial; C16 on C22 axial; C11 on C12 axial; N17 on C16 equatorial; C21 on C22 axial; C3 on C22 equatorial; hydrogen bond O1-H···N17 1.83 Å | 0.135 |
| 4 | H23-O1-N2-C3 -114°; O1-N2-C3-C4 127°; C3-C4-O5-C6 93°; C4-O5-C6-F7 134°; N2 on C3 equatorial; O5 on C4 equatorial; C13 on C12 equatorial; C21 on C22 equatorial; C16 on C22 axial; C11 on C12 axial; N17 on C16 equatorial; C21 on C22 axial; C3 on C22 equatorial; hydrogen bond N2-H···N17 2.02 Å | 0.137 |
| 5 | H23-O1-N2-C3 -114°; O1-N2-C3-C4 117°; C3-C4-O5-C6 -89°; C4-O5-C6-F7 47°; N2 on C3 equatorial; O5 on C4 equatorial; C13 on C12 equatorial; C21 on C22 equatorial; C16 on C22 axial; C11 on C12 axial; N17 on C16 equatorial; C21 on C22 axial; C3 on C22 equatorial; hydrogen bond N2-H···N17 2.00 Å | 0.246 |

**ON[C@H]1[C@H](OC(F)(F)F)CC[C@@H]2CNC[C@H]3NCSCC[C@@]231**

| conformer | shape | relative energy (eV) |
| --- | --- | --- |
| 1 | H23-O1-N2-C3 121°; O1-N2-C3-C4 53°; C3-C4-O5-C6 105°; C4-O5-C6-F7 -58°; N2 on C3 axial; O5 on C4 axial; C13 on C12 equatorial; C21 on C22 equatorial; C16 on C22 axial; C11 on C12 axial; N17 on C16 equatorial; C21 on C22 axial; C3 on C22 equatorial | 0.000 |
| 2 | H23-O1-N2-C3 123°; O1-N2-C3-C4 54°; C3-C4-O5-C6 97°; C4-O5-C6-F7 59°; N2 on C3 axial; O5 on C4 axial; C13 on C12 equatorial; C21 on C22 equatorial; C16 on C22 axial; C11 on C12 axial; N17 on C16 equatorial; C21 on C22 axial; C3 on C22 equatorial | 0.011 |
| 3 | H23-O1-N2-C3 121°; O1-N2-C3-C4 56°; C3-C4-O5-C6 170°; C4-O5-C6-F7 -40°; N2 on C3 axial; O5 on C4 axial; C13 on C12 equatorial; C21 on C22 equatorial; C16 on C22 axial; C11 on C12 axial; N17 on C16 equatorial; C21 on C22 axial; C3 on C22 equatorial | 0.042 |
| 4 | H23-O1-N2-C3 128°; O1-N2-C3-C4 134°; C3-C4-O5-C6 173°; C4-O5-C6-F7 -161°; N2 on C3 axial; O5 on C4 axial; C13 on C12 equatorial; C21 on C22 equatorial; C16 on C22 axial; C11 on C12 axial; N17 on C16 equatorial; C21 on C22 axial; C3 on C22 equatorial | 0.140 |
| 5 | H23-O1-N2-C3 -124°; O1-N2-C3-C4 163°; C3-C4-O5-C6 132°; C4-O5-C6-F7 -61° | 0.235 |

**NCCC(=O)/N=C/c1ccc(N)cc1**

| conformer | shape | relative energy (eV) |
| --- | --- | --- |
| 1 | H15-N1-C2-C3 171°; N1-C2-C3-C4 65°; C2-C3-C4-O5 5°; C3-C4-N6-C7 141°; N6-C7-C8-C9 178° | 0.000 |
| 2 | H15-N1-C2-C3 -70°; N1-C2-C3-C4 67°; C2-C3-C4-O5 -4°; C3-C4-N6-C7 -147°; N6-C7-C8-C9 -1° | 0.008 |
| 3 | H15-N1-C2-C3 63°; N1-C2-C3-C4 54°; C2-C3-C4-O5 -129°; C3-C4-N6-C7 -128°; N6-C7-C8-C9 1° | 0.041 |
| 4 | H15-N1-C2-C3 -58°; N1-C2-C3-C4 63°; C2-C3-C4-O5 -91°; C3-C4-N6-C7 146°; N6-C7-C8-C9 0° | 0.063 |
| 5 | H15-N1-C2-C3 -177°; N1-C2-C3-C4 177°; C2-C3-C4-O5 -3°; C3-C4-N6-C7 -179°; N6-C7-C8-C9 0° | 0.101 |

**C1C[C@H]2CSCN[C@]23CCCN[C@H]3C1**

| conformer | shape | relative energy (eV) |
| --- | --- | --- |
| 1 | C4 on C3 equatorial; N7 on C8 axial; C9 on C8 equatorial; N12 on C13 equatorial; C2 on C3 axial; C9 on C8 axial; C13 on C8 equatorial; N7 on C8 axial; C3 on C8 equatorial; C14 on C13 equatorial | 0.000 |
| 2 | C4 on C3 equatorial; N7 on C8 axial; C9 on C8 equatorial; N12 on C13 equatorial; C2 on C3 axial; C9 on C8 axial; C13 on C8 equatorial; N7 on C8 axial; C3 on C8 equatorial; C14 on C13 equatorial | 0.060 |
| 3 | differs in other angles | 0.189 |
| 4 | differs in other angles | 0.245 |